One bond to hydrogen stretched or pressed, calculated positions (Å) and forces (eV/Å, ±0.009). Atoms in the order of the SMILES, hydrogens last

molecule	bond	relaxed length (Å)	length (Å)	force on H, away from its neighbour (eV/Å)	energy above the relaxed shape (eV)
C=C(C)/C=C\CCN	C1–H10	1.081	0.994	3.922	0.157
NC(=O)[C@H]1C(=O)NC(=O)[C@@H]1c1ccc(N)cc1	N7–H21	1.007	0.887	8.182	0.434
C=C[C@H](S)OC/C=C/OC(C)=O	C6–H18	1.087	1.002	3.699	0.146
CC(=O)OC[SiH2]CO	Si6–H14	1.476	1.624	-1.947	0.160

C=C(C)/C=C\CCN

21
positions, forces
C -0.253 2.786 -1.288 -1.925 -2.705 -1.749
C -0.423 1.574 -0.735 -0.054 -0.040 -0.092
C -1.205 0.522 -1.468 -0.008 -0.020 -0.011
C 0.170 1.333 0.584 -0.021 0.007 -0.030
C 0.177 0.248 1.377 0.011 -0.002 0.020
C -0.374 -1.130 1.180 -0.027 0.002 -0.013
C 0.758 -2.158 1.043 0.012 -0.014 -0.013
N 1.604 -2.006 -0.133 -0.021 -0.022 -0.018
H -0.667 3.024 -2.257 -0.034 -0.057 -0.033
H 0.257 3.498 -0.818 2.016 2.807 1.855
H -0.599 -0.363 -1.657 -0.012 0.002 0.004
H -2.078 0.208 -0.896 0.004 -0.005 -0.002
H -1.548 0.912 -2.425 0.012 0.001 0.025
H 0.684 2.203 0.979 0.014 0.014 0.017
H 0.708 0.367 2.318 0.001 -0.002 -0.001
H -1.027 -1.199 0.315 0.009 -0.002 0.008
H -0.971 -1.394 2.057 0.001 -0.001 0.005
H 1.397 -2.104 1.926 0.005 0.006 0.011
H 0.333 -3.162 1.025 -0.001 0.009 -0.001
H 1.947 -1.055 -0.190 0.008 0.015 -0.004
H 1.066 -2.167 -0.975 0.011 0.007 0.023

NC(=O)[C@H]1C(=O)NC(=O)[C@@H]1c1ccc(N)cc1

28
positions, forces
N -1.969 2.128 2.743 0.008 -0.003 0.006
C -1.695 0.996 2.058 -0.032 -0.014 -0.016
O -2.523 0.155 1.769 0.022 0.014 0.012
C -0.244 0.875 1.590 0.016 0.018 0.002
C 0.776 1.190 2.673 -0.049 -0.050 -0.092
O 0.803 2.157 3.400 0.010 -0.015 0.009
N 1.697 0.172 2.671 -6.352 0.127 -4.896
C 1.440 -0.845 1.752 -0.089 0.069 -0.004
O 2.156 -1.794 1.585 0.029 -0.021 0.003
C 0.121 -0.522 1.070 -0.019 0.010 -0.036
C 0.154 -0.639 -0.433 -0.014 0.003 0.032
C -1.035 -0.870 -1.123 -0.013 -0.006 0.018
C -1.056 -0.923 -2.508 -0.006 0.002 -0.022
C 0.117 -0.747 -3.243 0.032 -0.001 -0.010
N 0.091 -0.747 -4.639 0.026 0.016 0.019
C 1.308 -0.511 -2.555 -0.015 0.006 0.004
C 1.323 -0.460 -1.167 0.010 -0.003 -0.033
H -1.205 2.653 3.141 -0.016 -0.001 -0.003
H -2.890 2.214 3.135 0.010 0.002 -0.005
H -0.103 1.625 0.806 -0.006 -0.010 0.009
H 2.398 0.160 3.214 6.473 -0.120 5.003
H -0.614 -1.230 1.461 -0.002 -0.004 -0.001
H -1.954 -1.000 -0.565 0.008 0.000 0.001
H -1.989 -1.101 -3.028 -0.010 -0.003 0.004
H 0.967 -0.990 -5.069 -0.009 0.002 0.004
H -0.668 -1.273 -5.037 -0.023 -0.014 -0.013
H 2.228 -0.372 -3.109 0.001 -0.005 0.002
H 2.266 -0.299 -0.663 0.007 0.000 0.006

C=C[C@H](S)OC/C=C/OC(C)=O

24
positions, forces
C -2.687 0.952 -0.506 0.036 0.000 0.010
C -2.018 1.369 -1.580 -0.001 0.003 0.029
C -0.578 1.757 -1.533 0.020 -0.010 -0.014
S -0.327 3.491 -2.034 -0.007 0.017 -0.001
O 0.202 1.047 -2.474 -0.054 0.062 0.038
C 0.363 -0.331 -2.140 -1.496 1.380 2.850
C 1.222 -0.527 -0.934 -0.059 -0.014 0.090
C 0.729 -1.065 0.176 0.020 0.020 -0.023
O 1.542 -1.260 1.273 -0.004 -0.009 -0.008
C 0.926 -1.622 2.435 0.035 0.017 0.015
C 1.944 -1.841 3.509 -0.013 -0.018 -0.002
O -0.262 -1.738 2.547 -0.026 -0.007 0.003
H -3.733 0.688 -0.559 -0.020 -0.003 -0.001
H -2.201 0.869 0.459 -0.009 0.003 -0.018
H -2.495 1.451 -2.549 -0.009 0.000 -0.023
H -0.183 1.616 -0.524 -0.002 0.003 0.005
H -1.212 3.990 -1.164 0.006 -0.001 0.002
H 0.787 -0.736 -2.952 1.574 -1.488 -2.999
H -0.613 -0.801 -1.987 -0.017 0.025 0.049
H 2.254 -0.204 -0.973 0.020 0.007 -0.006
H -0.295 -1.386 0.299 0.003 0.000 0.006
H 2.549 -0.945 3.629 0.000 0.008 0.001
H 2.609 -2.651 3.217 0.003 -0.001 -0.002
H 1.441 -2.086 4.437 0.003 0.004 -0.002

CC(=O)OC[SiH2]CO

18
positions, forces
C 2.604 -0.736 0.971 -0.012 0.013 0.014
C 1.505 -0.273 0.064 0.018 -0.002 0.005
O 1.378 0.859 -0.346 -0.008 0.003 0.001
O 0.677 -1.273 -0.242 -0.040 0.004 0.006
C -0.409 -0.958 -1.150 -0.022 -0.004 -0.066
Si -1.945 -0.293 -0.269 -1.277 0.109 -1.253
C -1.611 1.402 0.474 -0.047 0.028 -0.060
O -1.087 2.287 -0.513 0.016 -0.009 0.019
H 2.176 -1.134 1.889 0.003 -0.001 -0.010
H 3.161 -1.537 0.491 0.005 -0.004 -0.002
H 3.260 0.097 1.195 0.005 -0.001 -0.001
H -0.056 -0.257 -1.906 -0.007 -0.006 0.008
H -0.639 -1.903 -1.640 0.001 0.008 0.009
H -3.104 -0.197 -1.403 1.393 -0.121 1.355
H -2.343 -1.267 0.771 -0.028 0.002 -0.026
H -2.547 1.836 0.828 -0.003 0.001 -0.001
H -0.952 1.341 1.346 0.013 -0.026 0.007
H -0.174 2.012 -0.662 -0.008 0.004 -0.004